**Conformers of C1C[C@H]2CC[C@H]2CCO1 (computed, gas phase, atoms numbered as in the SMILES, hydrogens last, ±0.1 kcal/mol)**

conformer	shape	relative energy (kcal/mol)
1	differs in other angles	0.00
2	differs in other angles	1.42
3	differs in other angles	1.87
4	differs in other angles	2.78